Conformers, calculated (gas phase, atoms numbered as in the SMILES, hydrogens last, machine-learned potential, ±0.1 kcal/mol)

ON[C@]1(Cc2cnoc2)N[C@H]1C(F)F:

conformer	shape	energy above the lowest (kcal/mol)
1	H15-O1-N2-C3 125°; O1-N2-C3-C4 49°; N2-C3-C4-C5 52°; C3-C4-C5-C6 83°; N10-C11-C12-F13 150°	0.00
2	H15-O1-N2-C3 -120°; O1-N2-C3-C4 -53°; N2-C3-C4-C5 -53°; C3-C4-C5-C6 90°; N10-C11-C12-F13 150°	0.59
3	H15-O1-N2-C3 125°; O1-N2-C3-C4 54°; N2-C3-C4-C5 -171°; C3-C4-C5-C6 64°; N10-C11-C12-F13 137°	1.99
4	H15-O1-N2-C3 123°; O1-N2-C3-C4 171°; N2-C3-C4-C5 -172°; C3-C4-C5-C6 62°; N10-C11-C12-F13 137°	2.11
5	H15-O1-N2-C3 126°; O1-N2-C3-C4 167°; N2-C3-C4-C5 -67°; C3-C4-C5-C6 -65°; N10-C11-C12-F13 -85°	2.60

ON[C@]1(Cc2cnoc2)N[C@@H]1C(F)F:

conformer	shape	energy above the lowest (kcal/mol)
1	H15-O1-N2-C3 113°; O1-N2-C3-C4 53°; N2-C3-C4-C5 55°; C3-C4-C5-C6 71°; N10-C11-C12-F13 -152°	0.00
2	H15-O1-N2-C3 110°; O1-N2-C3-C4 57°; N2-C3-C4-C5 -176°; C3-C4-C5-C6 -83°; N10-C11-C12-F13 96°	0.61
3	H15-O1-N2-C3 114°; O1-N2-C3-C4 55°; N2-C3-C4-C5 56°; C3-C4-C5-C6 -117°; N10-C11-C12-F13 92°	0.63
4	H15-O1-N2-C3 -103°; O1-N2-C3-C4 -58°; N2-C3-C4-C5 173°; C3-C4-C5-C6 63°; N10-C11-C12-F13 -148°	1.34
5	H15-O1-N2-C3 -135°; O1-N2-C3-C4 -55°; N2-C3-C4-C5 -63°; C3-C4-C5-C6 -69°; N10-C11-C12-F13 124°	1.96

ON[C@]1(/N=C/c2ccccc2)CCS[C@H]2OCCC[C@@H]21:

conformer	shape	energy above the lowest (kcal/mol)
1	H21-O1-N2-C3 122°; O1-N2-C3-N4 63°; N2-C3-N4-C5 1°; N4-C5-C6-C7 -180°	0.00
2	H21-O1-N2-C3 -48°; O1-N2-C3-N4 52°; N2-C3-N4-C5 179°; N4-C5-C6-C7 5°; hydrogen bond O1-H···N4 2.10 Å	0.02
3	H21-O1-N2-C3 127°; O1-N2-C3-N4 62°; N2-C3-N4-C5 -112°; N4-C5-C6-C7 -2°	1.35
4	H21-O1-N2-C3 127°; O1-N2-C3-N4 61°; N2-C3-N4-C5 -90°; N4-C5-C6-C7 -179°	1.38
5	H21-O1-N2-C3 -117°; O1-N2-C3-N4 68°; N2-C3-N4-C5 -88°; N4-C5-C6-C7 -2°	1.91

ON[C@]1(/N=C/c2ccccc2)CCS[C@@H]2OCCC[C@H]21:

conformer	shape	energy above the lowest (kcal/mol)
1	H21-O1-N2-C3 -124°; O1-N2-C3-N4 78°; N2-C3-N4-C5 11°; N4-C5-C6-C7 -178°	0.00
2	H21-O1-N2-C3 -128°; O1-N2-C3-N4 -166°; N2-C3-N4-C5 -47°; N4-C5-C6-C7 -175°	0.35
3	H21-O1-N2-C3 36°; O1-N2-C3-N4 -39°; N2-C3-N4-C5 -152°; N4-C5-C6-C7 0°; hydrogen bond O1-H···N4 1.97 Å	0.57
4	H21-O1-N2-C3 36°; O1-N2-C3-N4 -39°; N2-C3-N4-C5 -155°; N4-C5-C6-C7 -4°; hydrogen bond O1-H···N4 1.97 Å	0.57
5	H21-O1-N2-C3 124°; O1-N2-C3-N4 63°; N2-C3-N4-C5 -91°; N4-C5-C6-C7 -3°	0.78

ON[C@]1(/N=C/c2ccccc2)CCS[C@@H]2OCCC[C@@H]21:

conformer	shape	energy above the lowest (kcal/mol)
1	H21-O1-N2-C3 -122°; O1-N2-C3-N4 -59°; N2-C3-N4-C5 -3°; N4-C5-C6-C7 180°; N2 on C3 equatorial; N4 on C3 axial; O16 on C15 equatorial; C19 on C20 axial; S14 on C15 axial; C3 on C20 equatorial	0.00
2	H21-O1-N2-C3 -125°; O1-N2-C3-N4 -62°; N2-C3-N4-C5 86°; N4-C5-C6-C7 1°; N2 on C3 equatorial; N4 on C3 axial; O16 on C15 equatorial; C19 on C20 axial; S14 on C15 axial; C3 on C20 equatorial	0.48
3	H21-O1-N2-C3 -122°; O1-N2-C3-N4 169°; N2-C3-N4-C5 -27°; N4-C5-C6-C7 180°; N2 on C3 equatorial; N4 on C3 axial; O16 on C15 equatorial; C19 on C20 axial; S14 on C15 axial; C3 on C20 equatorial	2.92
4	H21-O1-N2-C3 50°; O1-N2-C3-N4 -59°; N2-C3-N4-C5 -24°; N4-C5-C6-C7 0°; N2 on C3 equatorial; N4 on C3 axial; O16 on C15 equatorial; C19 on C20 axial; S14 on C15 axial; C3 on C20 equatorial	3.13
5	H21-O1-N2-C3 43°; O1-N2-C3-N4 -54°; N2-C3-N4-C5 -111°; N4-C5-C6-C7 -180°; N2 on C3 equatorial; N4 on C3 axial; O16 on C15 equatorial; C19 on C20 axial; S14 on C15 axial; C3 on C20 equatorial; hydrogen bond O1-H···N4 2.13 Å	3.17

ON[C@]1(/N=C\c2ccccc2)CCS[C@H]2OCCC[C@H]21:

conformer	shape	energy above the lowest (kcal/mol)
1	H21-O1-N2-C3 -123°; O1-N2-C3-N4 -53°; N2-C3-N4-C5 -33°; N4-C5-C6-C7 -84°; N2 on C3 axial; N4 on C3 equatorial; O16 on C15 equatorial; C19 on C20 axial; S14 on C15 axial; C3 on C20 equatorial	0.00
2	H21-O1-N2-C3 126°; O1-N2-C3-N4 64°; N2-C3-N4-C5 -110°; N4-C5-C6-C7 -93°; N2 on C3 axial; N4 on C3 equatorial; O16 on C15 equatorial; C19 on C20 axial; S14 on C15 axial; C3 on C20 equatorial	0.10
3	H21-O1-N2-C3 126°; O1-N2-C3-N4 64°; N2-C3-N4-C5 -122°; N4-C5-C6-C7 -91°; N2 on C3 axial; N4 on C3 equatorial; O16 on C15 equatorial; C19 on C20 axial; S14 on C15 axial; C3 on C20 equatorial	0.26
4	H21-O1-N2-C3 43°; O1-N2-C3-N4 -51°; N2-C3-N4-C5 -136°; N4-C5-C6-C7 -87°; N2 on C3 axial; N4 on C3 equatorial; O16 on C15 equatorial; C19 on C20 axial; S14 on C15 axial; C3 on C20 equatorial; hydrogen bond O1-H···N4 2.07 Å	0.65
5	H21-O1-N2-C3 -116°; O1-N2-C3-N4 69°; N2-C3-N4-C5 12°; N4-C5-C6-C7 55°; N2 on C3 axial; N4 on C3 equatorial; O16 on C15 equatorial; C19 on C20 axial; S14 on C15 axial; C3 on C20 equatorial	0.78